Enthalpies of homolysis (computed, isolated molecules, 298.15 K, ±2 kJ/mol)

COC(=O)c1ccc2ccc(CO)nc2c1

bond,radicals formed,enthalpy of homolysis (kJ/mol)
C-H,COC(=O)c1ccc2ccc([CH]O)nc2c1 + [H] (hydrogen atom),329.6
C-O,[CH2]c1ccc2ccc(C(=O)OC)cc2n1 + [OH] (hydroxyl radical),355.0
C-O,[CH3] (methyl radical) + [O]C(=O)c1ccc2ccc(CO)nc2c1,369.3
C-C,COC(=O)c1ccc2cc[c]nc2c1 + [CH2]O,408.4
C-H,[CH2]OC(=O)c1ccc2ccc(CO)nc2c1 + [H] (hydrogen atom),415.3
C-O,C[O] (methoxy radical) + O=[C]c1ccc2ccc(CO)nc2c1,421.9
O-H,COC(=O)c1ccc2ccc(C[O])nc2c1 + [H] (hydrogen atom),448.5
C-C,CO[C]=O + OCc1ccc2cc[c]cc2n1,450.3
C-H,COC(=O)c1ccc2[c]cc(CO)nc2c1 + [H] (hydrogen atom),472.1
C-H,COC(=O)c1c[c]c2ccc(CO)nc2c1 + [H] (hydrogen atom),473.9
C-H,COC(=O)c1ccc2c[c]c(CO)nc2c1 + [H] (hydrogen atom),474.8
C-H,COC(=O)c1[c]cc2ccc(CO)nc2c1 + [H] (hydrogen atom),479.5
C-H,COC(=O)c1[c]c2nc(CO)ccc2cc1 + [H] (hydrogen atom),484.9

O=CC(=O)c1ccncc1

bond,radicals formed,enthalpy of homolysis (kJ/mol)
C-C,[CH]=O (formyl radical) + O=[C]c1ccncc1,299.8
C-H,O=[C]C(=O)c1ccncc1 + [H] (hydrogen atom),361.0
C-C,O=[C]C=O + [c]1ccncc1,391.2
C-H,O=CC(=O)c1c[c]ncc1 + [H] (hydrogen atom),451.2
C-H,O=CC(=O)c1[c]cncc1 + [H] (hydrogen atom),472.3

CSC1CC(Br)CCC1=O

bond,radicals formed,enthalpy of homolysis (kJ/mol)
C-S,C[S] + O=C1[CH]CC(Br)CC1,267.8
C-Br,CSC1C[CH]CCC1=O + [Br] (bromine atom),292.2
C-S,[CH3] (methyl radical) + O=C1CCC(Br)CC1[S],309.1
C-H,CS[C]1CC(Br)CCC1=O + [H] (hydrogen atom),344.2
C-H,CSC1CC(Br)C[CH]C1=O + [H] (hydrogen atom),378.6
C-H,[CH2]SC1CC(Br)CCC1=O + [H] (hydrogen atom),389.9
C-H,CSC1[CH]C(Br)CCC1=O + [H] (hydrogen atom),392.8
C-H,CSC1CC(Br)[CH]CC1=O + [H] (hydrogen atom),402.0
C-H,CSC1C[C](Br)CCC1=O + [H] (hydrogen atom),407.0

CC(=O)COCCl

bond,radicals formed,enthalpy of homolysis (kJ/mol)
C-O,[CH2]C(C)=O + [O]CCl,327.3
C-C,C[C]=O (acetyl radical) + [CH2]OCCl,335.5
C-Cl,[CH2]OCC(C)=O + [Cl] (chlorine atom),348.5
C-C,[CH3] (methyl radical) + O=[C]COCCl,354.9
C-O,CC(=O)C[O] + [CH2]Cl,355.8
C-H,CC(=O)[CH]OCCl + [H] (hydrogen atom),364.5
C-H,[CH2]C(=O)COCCl + [H] (hydrogen atom),400.9
C-H,CC(=O)CO[CH]Cl + [H] (hydrogen atom),405.1

COC(=O)COC(=O)CC(C)=O

bond,radicals formed,enthalpy of homolysis (kJ/mol)
C-C,[CH2]C(=O)OCC(=O)OC + C[C]=O (acetyl radical),331.5
C-O,[CH2]C(=O)OC + CC(=O)CC([O])=O,356.6
C-C,COC(=O)COC(=O)C[C]=O + [CH3] (methyl radical),361.8
C-C,COC(=O)CO[C]=O + [CH2]C(C)=O,371.2
C-O,[CH3] (methyl radical) + CC(=O)CC(=O)OCC([O])=O,379.5
C-C,CO[C]=O + [CH2]OC(=O)CC(C)=O,386.7
C-H,COC(=O)COC(=O)[CH]C(C)=O + [H] (hydrogen atom),390.8
C-H,COC(=O)[CH]OC(=O)CC(C)=O + [H] (hydrogen atom),397.0
C-H,[CH2]C(=O)CC(=O)OCC(=O)OC + [H] (hydrogen atom),403.6
C-H,[CH2]OC(=O)COC(=O)CC(C)=O + [H] (hydrogen atom),421.7
C-O,C[O] (methoxy radical) + CC(=O)CC(=O)OC[C]=O,423.7
C-O,COC(=O)C[O] + CC(=O)C[C]=O,429.7

NNC1COC1

bond,radicals formed,enthalpy of homolysis (kJ/mol)
N-N,[NH2] (amino radical) + [NH]C1COC1,269.1
C-N,[NH]N + [CH]1COC1,290.9
N-H,N[N]C1COC1 + [H] (hydrogen atom),330.5
N-H,[NH]NC1COC1 + [H] (hydrogen atom),339.5
C-H,NN[C]1COC1 + [H] (hydrogen atom),395.5
C-H,NNC1[CH]OC1 + [H] (hydrogen atom),395.9

C#Cc1cc2ccccc2o1

bond,radicals formed,enthalpy of homolysis (kJ/mol)
C-H,C#Cc1cc2cc[c]cc2o1 + [H] (hydrogen atom),473.3
C-H,C#Cc1cc2c[c]ccc2o1 + [H] (hydrogen atom),474.0
C-H,C#Cc1cc2[c]cccc2o1 + [H] (hydrogen atom),475.1
C-H,C#Cc1cc2ccc[c]c2o1 + [H] (hydrogen atom),482.0
C-H,C#Cc1[c]c2ccccc2o1 + [H] (hydrogen atom),504.8
C-H,[C]#Cc1cc2ccccc2o1 + [H] (hydrogen atom),526.4
C-C,[C]#C + [c]1cc2ccccc2o1,611.5

O=CC=CC=CCO

bond,radicals formed,enthalpy of homolysis (kJ/mol)
C-O,[CH2]C=CC=CC=O + [OH] (hydroxyl radical),301.7
C-H,O=CC=CC=C[CH]O + [H] (hydrogen atom),307.8
C-H,O=[C]C=CC=CCO + [H] (hydrogen atom),377.6
C-C,[CH]=CC=CC=O + [CH2]O,412.9
C-C,[CH]=O (formyl radical) + [CH]=CC=CCO,412.9
C-H,O=CC=C[C]=CCO + [H] (hydrogen atom),415.6
C-H,O=CC=[C]C=CCO + [H] (hydrogen atom),430.6
O-H,[O]CC=CC=CC=O + [H] (hydrogen atom),443.0
C-H,O=CC=CC=[C]CO + [H] (hydrogen atom),460.5
C-H,O=C[C]=CC=CCO + [H] (hydrogen atom),474.5
C-C,[CH]=CC=O + [CH]=CCO,496.0